Calculated geometry (gas phase, Å, at the energy minimum)

27
C11H14O2
C 1.064 -2.363 -1.143
H -1.445 -5.404 -1.666
C 0.436 1.834 -0.027
H -0.110 -0.868 -0.313
C 0.036 -3.392 -0.911
C -0.502 -5.645 -1.183
H -1.763 1.947 1.690
H -1.238 4.755 2.890
C 1.805 -0.032 -0.972
O -1.035 -3.216 -0.380
H 1.189 3.781 0.037
C 0.843 -1.090 -0.776
H 2.746 -0.314 -1.428
C -0.889 3.844 2.428
O 0.442 -4.588 -1.375
H 1.985 -2.674 -1.616
C 0.344 3.140 0.273
H -2.883 3.373 1.564
H -0.404 1.183 0.182
C -0.808 3.800 0.918
H -0.679 -5.805 -0.123
H -0.121 3.313 2.970
H 2.428 1.958 -0.834
C -1.867 3.020 1.639
C 1.620 1.264 -0.633
H -1.141 4.704 0.425
H -0.053 -6.523 -1.633
SMILES: COC(=O)/C=C/C=C\C=C\C1CC1

30
C12H16O2
C -0.293 1.054 3.582
H -0.878 0.238 3.984
C 0.063 1.108 2.288
C 0.089 0.193 0.018
H -0.784 -2.497 -2.916
H 0.744 0.156 -2.573
C -0.775 -1.192 -4.661
H -0.837 -1.643 -0.670
C -0.243 -0.792 -0.986
H -0.871 -0.742 1.644
H -0.391 3.853 6.411
H -0.483 -3.192 -5.498
C -0.285 0.109 1.311
H 1.078 2.948 6.808
H -1.857 -1.217 -4.765
H 0.650 1.959 1.960
H -0.416 -0.188 -4.886
H 1.803 -1.569 -4.255
C -0.003 2.883 6.711
C 0.147 -0.701 -2.268
H 0.677 1.047 -0.302
C -0.169 -1.692 -3.323
C 0.993 -2.292 -4.159
H 1.403 -3.247 -3.836
O 0.769 3.096 4.226
H 0.505 -1.993 -6.352
H -0.453 2.561 7.643
C 0.110 2.124 4.509
C 0.068 -2.258 -5.393
O -0.357 1.886 5.749
SMILES: COC(=O)/C=C/C=C/C=C/C1CCC1

30
C12H16O2
C 0.400 0.489 0.405
C -3.145 1.501 0.495
C -2.024 0.803 0.247
H 1.776 1.793 1.424
H -7.408 2.241 0.268
C 4.450 -2.467 -0.968
C -4.448 1.014 0.015
C 4.069 -1.024 -1.361
H 5.496 -2.754 -1.029
H -0.628 2.117 1.261
H 3.848 -3.194 -1.511
H 3.307 -2.974 0.934
H 2.086 -1.411 -0.564
H -7.002 0.506 0.382
H 3.697 -0.835 -2.365
C 2.868 0.224 0.582
H 3.788 0.645 0.978
H -6.768 1.362 -1.149
H -2.116 -0.120 -0.317
C 3.038 -1.025 -0.200
H 4.881 -0.330 -1.143
C 1.722 0.881 0.840
C -0.711 1.202 0.684
C -6.737 1.459 -0.067
C 3.857 -2.184 0.429
O -5.433 1.864 0.359
O -4.638 -0.005 -0.605
H 4.615 -1.787 1.104
H 0.292 -0.421 -0.174
H -3.131 2.430 1.048
SMILES: COC(=O)/C=C/C=C/C=C\C1CCC1

24
C10H11NO2
O 2.278 1.297 -2.212
C -1.256 -0.523 1.161
H -1.854 -0.581 2.061
H -4.368 -2.800 0.872
H 0.502 0.105 -0.896
H -0.308 1.183 1.914
C -0.368 0.493 1.081
N -2.938 -5.041 2.524
H 4.598 2.460 -2.305
C 2.265 1.980 -1.216
H -3.354 -1.966 2.034
H 1.477 2.472 0.775
C 1.389 1.775 -0.047
H -2.381 -3.256 -0.607
H 4.521 4.182 -1.836
C 3.947 3.312 -2.130
H 3.376 3.513 -3.033
O 3.064 3.045 -1.036
C -3.130 -4.035 1.988
C -2.355 -2.539 0.203
C -3.363 -2.764 1.296
H -0.810 -1.516 -0.716
C 0.521 0.751 -0.028
C -1.453 -1.546 0.153
SMILES: COC(=O)/C=C/C=C\C=C/CC#N

24
C10H11NO2
H 0.445 3.222 4.169
C -0.636 -0.372 -0.689
H -2.317 2.363 0.548
C -0.332 2.914 2.198
C 0.780 -4.271 -3.044
C 0.800 3.226 3.136
C -0.365 1.889 1.337
H 1.716 -3.839 -3.386
H -1.721 -1.403 -2.196
C -1.618 0.657 -0.436
C 0.214 -2.368 -1.821
H 1.182 4.230 2.945
O -0.173 -3.239 -2.770
H -1.171 3.598 2.251
H -2.526 0.608 -1.025
C -0.821 -1.341 -1.600
H 0.967 -4.859 -2.149
O 1.271 -2.438 -1.242
N 2.785 1.532 2.940
H 0.332 -4.882 -3.819
C -1.498 1.658 0.462
H 0.478 1.211 1.290
H 0.294 -0.381 -0.133
C 1.914 2.285 3.034
SMILES: COC(=O)/C=C/C=C\C=C\CC#N

27
C10H14O3
H -1.704 6.244 0.301
H -1.576 -4.857 -1.466
C 0.152 -3.659 -1.028
O -0.328 -5.790 -0.096
C -0.342 4.011 0.057
C 1.014 -3.249 0.124
H 1.838 -1.867 1.452
H 1.441 0.524 1.473
O -1.116 3.992 -0.870
C -0.624 6.322 0.208
H 1.533 -4.056 0.623
O 0.004 5.138 0.707
H -0.307 -2.799 -1.514
C 0.776 0.423 0.622
H 0.767 -4.167 -1.775
H -0.243 7.133 0.817
C 1.182 -2.002 0.599
C 0.346 2.843 0.631
H -1.572 -4.146 0.160
H -0.370 6.472 -0.838
H 1.004 3.014 1.471
C -0.948 -4.617 -0.604
C 0.149 1.618 0.117
H -1.010 -6.378 0.231
H -0.526 1.524 -0.727
C 0.564 -0.798 0.087
H -0.104 -0.874 -0.763
SMILES: COC(=O)/C=C/C=C/C=C\CCO